**Proton affinities of CC(C)c1ccns1 (calculated, isolated molecules, 298.15 K, from a machine-learned potential, ±0.02 eV)**

| ion formed | atom | proton affinity (eV) |
| --- | --- | --- |
| CC(C)c1cc[nH+]s1 | N | 9.411 |